# Computed deprotonation enthalpies (gas phase, 298.15 K, from a machine-learned potential, ±2 kJ/mol)

## CC(=O)NC(=O)CCC=O

ion formed: atom; deprotonation enthalpy (kJ/mol)
CC(=O)NC(=O)C[CH-]C=O: C; 1431.9
CC(=O)[N-]C(=O)CCC=O: N; 1433.4
CC(=O)NC(=O)[CH-]CC=O: C; 1464.3
[CH2-]C(=O)NC(=O)CCC=O: C; 1485.1

## CC1CCN(CO)C1

CC1CCN(C[O-])C1: O; 1551.3

## CC(=O)SCC(N)=O

[CH2-]C(=O)SCC(N)=O: C; 1459.2
CC(=O)SCC([NH-])=O: N; 1481.3
CC(=O)S[CH-]C(N)=O: C; 1503.5

## CC(=O)OCc1ccc(N)cc1

CC(=O)OCc1ccc([NH-])cc1: N; 1509.5
[CH2-]C(=O)OCc1ccc(N)cc1: C; 1549.3

## CC(C)CNCCc1ccccc1

CC(C)C[N-]CCc1ccccc1: N; 1602.7

## C#Cc1cc(O)cc(O)c1

C#Cc1cc([O-])cc(O)c1: O; 1430.6
[C-]#Cc1cc(O)cc(O)c1: C; 1539.4

## C=CC1CCC(C(C)=O)C1

C=CC1CCC(C([CH2-])=O)C1: C; 1523.9
C=CC1CC[C-](C(C)=O)C1: C; 1533.0

## C#CCSCSC

[C-]#CCSCSC: C; 1552.5